# Bond lengths and angles, computed (gas phase, atoms numbered as in the SMILES, hydrogens last)

## C=C(CO/C=C\c1ccc(N)cc1)OC(F)(F)F

bond: length (Å)
C1=C2: 1.323
C2-C3: 1.499
C3-O4: 1.408
O4-C5: 1.367
C5=C6: 1.338
C6-C7: 1.461
C7:C8: 1.402
C8:C9: 1.387
C9:C10: 1.396
C10-N11: 1.396
C10:C12: 1.396
C12:C13: 1.385
C2-O14: 1.406
O14-C15: 1.346
C15-F16: 1.320
C15-F17: 1.332
C15-F18: 1.336
C13:C7: 1.400

angle: value (degrees)
C1-C2-C3: 127.1
C1-C2-O14: 122.0
C3-C2-O14: 110.8
C2-C3-O4: 111.9
C3-O4-C5: 114.3
O4-C5-C6: 123.6
C5-C6-C7: 129.5
C6-C7-C8: 124.4
C6-C7-C13: 118.3
C8-C7-C13: 117.3
C7-C8-C9: 121.0
C8-C9-C10: 121.0
C9-C10-N11: 120.7
C9-C10-C12: 118.4

## C=C(CO/C=C/c1ccc(OC)cc1)C(=O)OC

bond: length (Å)
C1=C2: 1.334
C2-C3: 1.498
C3-O4: 1.411
O4-C5: 1.356
C5=C6: 1.339
C6-C7: 1.467
C7:C8: 1.403
C8:C9: 1.382
C9:C10: 1.397
C10-O11: 1.361
O11-C12: 1.413
C10:C13: 1.390
C13:C14: 1.394
C2-C15: 1.484
C15=O16: 1.209
C15-O17: 1.339
O17-C18: 1.432
C14:C7: 1.392

angle: value (degrees)
C1-C2-C3: 124.4
C1-C2-C15: 122.4
C3-C2-C15: 113.2
C2-C3-O4: 109.1
C3-O4-C5: 115.8
O4-C5-C6: 127.3
C5-C6-C7: 123.6
C6-C7-C8: 123.1
C6-C7-C14: 119.4
C8-C7-C14: 117.5
C7-C8-C9: 121.3
C8-C9-C10: 120.3
C9-C10-O11: 115.9
C9-C10-C13: 119.5

## C=C(CO/C=C/c1ccc(OC)cc1)C(F)F

bond: length (Å)
C1=C2: 1.329
C2-C3: 1.506
C3-O4: 1.412
O4-C5: 1.361
C5=C6: 1.338
C6-C7: 1.467
C7:C8: 1.403
C8:C9: 1.382
C9:C10: 1.397
C10-O11: 1.361
O11-C12: 1.413
C10:C13: 1.390
C13:C14: 1.394
C2-C15: 1.491
C15-F16: 1.362
C15-F17: 1.365
C14:C7: 1.392

angle: value (degrees)
C1-C2-C3: 124.5
C1-C2-C15: 119.9
C3-C2-C15: 115.7
C2-C3-O4: 113.1
C3-O4-C5: 116.9
O4-C5-C6: 127.6
C5-C6-C7: 123.6
C6-C7-C8: 123.2
C6-C7-C14: 119.3
C8-C7-C14: 117.5
C7-C8-C9: 121.2
C8-C9-C10: 120.3
C9-C10-O11: 115.8
C9-C10-C13: 119.5

## C=C(CO/C=C\c1ccc(OC)cc1)C(F)F

bond: length (Å)
C1=C2: 1.330
C2-C3: 1.500
C3-O4: 1.425
O4-C5: 1.365
C5=C6: 1.338
C6-C7: 1.462
C7:C8: 1.404
C8:C9: 1.381
C9:C10: 1.396
C10-O11: 1.359
O11-C12: 1.414
C10:C13: 1.391
C13:C14: 1.394
C2-C15: 1.500
C15-F16: 1.365
C15-F17: 1.355
C14:C7: 1.397

angle: value (degrees)
C1-C2-C3: 123.4
C1-C2-C15: 121.9
C3-C2-C15: 114.7
C2-C3-O4: 111.0
C3-O4-C5: 113.5
O4-C5-C6: 123.4
C5-C6-C7: 129.2
C6-C7-C8: 118.1
C6-C7-C14: 124.4
C8-C7-C14: 117.5
C7-C8-C9: 121.7
C8-C9-C10: 119.9
C9-C10-O11: 115.9
C9-C10-C13: 119.5